Computed geometry and vibrations (gas phase, Å, at the energy minimum):

**C[S@@](=O)c1cc(-c2ccc([N+](=O)[O-])cc2)on1, C10H8N2O4S**

Harmonic vibrations (cm^-1): 18, 27, 51, 56, 68, 115, 154, 182, 218, 241, 255, 298, 328, 362, 391, 412, 444, 476, 496, 532, 551, 637, 661, 687, 695, 704, 731, 771, 827, 850, 865, 880, 943, 954, 964, 976, 988, 997, 1000, 1033, 1053, 1123, 1125, 1133, 1167, 1203, 1294, 1328, 1333, 1343, 1384, 1390, 1446, 1452, 1466, 1472, 1532, 1586, 1616, 1654, 1660, 3048, 3161, 3166, 3204, 3215, 3238, 3238, 3289
Zero-point energy: 4.721 eV
Entropy at 298.15 K (vibrations below 60 cm^-1 counted as 60): 522.6 J/(mol K)
Rotational constants (GHz): 1.682, 0.149, 0.138

25
C[S@@](=O)c1cc(-c2ccc([N+](=O)[O-])cc2)on1 C10H8N2O4S
C 0.3241 -0.5030 2.0489
O -1.0243 -1.5659 -0.1453
C 2.0847 1.6317 1.6584
H -0.3578 -1.3278 2.1912
C 0.5263 0.0162 0.7676
H 2.7689 2.4563 1.5400
H -3.5213 -0.2726 -3.3160
H 0.8575 -0.3431 4.1340
H -3.5676 -2.0605 -3.1491
O -1.0397 -0.0113 -4.5744
N -1.6118 -1.9587 -1.3436
H -3.7013 -1.3042 -4.7686
H 0.3618 0.5203 -2.2455
C 1.8633 1.0967 2.9187
C -0.1783 -0.5417 -0.3806
N 2.5750 1.6762 4.0655
H 1.5678 1.4872 -0.4086
C -3.2655 -1.2238 -3.7761
O 3.3331 2.6088 3.8456
C 1.4095 1.0835 0.5809
C -0.1782 -0.2367 -1.7080
C -1.1010 -1.1623 -2.2460
C 0.9958 0.0385 3.1350
S -1.4844 -1.2936 -3.9898
O 2.3634 1.1896 5.1659

**C[S@@](=O)c1cc(-c2ccccc2)no1, C10H9NO2S**

Harmonic vibrations (cm^-1): 18, 45, 83, 83, 137, 176, 226, 240, 301, 331, 350, 403, 406, 441, 500, 533, 625, 652, 691, 693, 696, 703, 783, 830, 860, 924, 940, 952, 960, 976, 990, 993, 1010, 1018, 1047, 1058, 1106, 1129, 1151, 1175, 1203, 1269, 1318, 1332, 1354, 1430, 1454, 1468, 1471, 1499, 1549, 1602, 1637, 1658, 3046, 3158, 3164, 3184, 3191, 3200, 3208, 3214, 3290
Zero-point energy: 4.658 eV
Entropy at 298.15 K (vibrations below 60 cm^-1 counted as 60): 466.3 J/(mol K)
Rotational constants (GHz): 1.955, 0.278, 0.251

23
C[S@@](=O)c1cc(-c2ccccc2)no1 C10H9NO2S
H 5.0759 1.3978 -1.9324
C -0.1415 -0.1115 -0.4793
C -3.6549 0.3461 0.7746
O 1.1143 0.4242 -2.1630
H -0.4570 -1.5769 1.7578
H -4.5347 -0.5379 2.5233
H -2.4791 -1.7684 3.1468
C -3.6462 -0.4544 1.9139
H -4.5504 0.8847 0.4995
C -2.4923 -1.1439 2.2652
S 3.6187 -0.4180 -1.6003
C 4.0160 1.3319 -1.7003
H 3.8010 1.7880 -0.7369
C 1.8931 -0.1666 -1.2456
O 4.1952 -0.9421 -0.3471
H 3.4213 1.7800 -2.4944
C 1.1834 -0.5424 -0.1606
H 1.5610 -1.0305 0.7182
N -0.1909 0.4585 -1.6620
H -2.5141 1.0838 -0.8914
C -2.5164 0.4601 -0.0094
C -1.3491 -1.0322 1.4822
C -1.3533 -0.2303 0.3414

**C[S@@](=O)c1cc(C(F)(F)F)on1, C5H4F3NO2S**

Harmonic vibrations (cm^-1): 23, 37, 97, 102, 167, 192, 230, 261, 337, 350, 376, 419, 427, 516, 552, 590, 676, 695, 727, 759, 856, 941, 955, 976, 982, 993, 1065, 1130, 1200, 1213, 1234, 1333, 1340, 1392, 1452, 1469, 1484, 1649, 3049, 3162, 3166, 3299
Zero-point energy: 2.596 eV
Entropy at 298.15 K (vibrations below 60 cm^-1 counted as 60): 444.4 J/(mol K)
Rotational constants (GHz): 2.092, 0.403, 0.371

16
C[S@@](=O)c1cc(C(F)(F)F)on1 C5H4F3NO2S
H 1.4687 2.7733 0.5424
F -2.9362 -2.2710 1.2403
H 2.5547 1.4587 -0.0248
N -0.5113 1.0302 0.8733
O -1.1219 -0.0894 1.4255
O 1.3203 0.8958 -2.4700
C -0.4247 -0.6974 -0.6012
C -0.1072 0.6555 -0.3116
H -0.2039 -1.2540 -1.4922
C -1.0506 -1.0861 0.5317
S 0.6892 1.7736 -1.4646
C 1.9576 2.3189 -0.3173
F -1.5229 -3.2729 -0.0461
F -1.0303 -2.8884 2.0188
H 2.5629 3.0479 -0.8498
C -1.6444 -2.3947 0.9456

**C[S@@](=O)c1cc(CC(=O)O)no1, C6H7NO4S**

Harmonic vibrations (cm^-1): 27, 37, 55, 77, 117, 161, 230, 240, 296, 323, 346, 382, 413, 504, 517, 620, 650, 658, 676, 691, 792, 834, 894, 923, 954, 954, 976, 989, 1017, 1098, 1132, 1163, 1216, 1251, 1307, 1332, 1410, 1454, 1455, 1462, 1470, 1508, 1617, 1824, 3046, 3063, 3124, 3158, 3164, 3295, 3773
Zero-point energy: 3.637 eV
Entropy at 298.15 K (vibrations below 60 cm^-1 counted as 60): 461.4 J/(mol K)
Rotational constants (GHz): 1.925, 0.395, 0.361

19
C[S@@](=O)c1cc(CC(=O)O)no1 C6H7NO4S
N 0.0487 -1.8170 -0.4411
C 1.7917 -0.5755 -1.5487
H -1.7732 0.5531 2.6710
O 3.9561 0.3311 -1.4723
S -3.0089 0.3581 0.6516
C 0.4761 -0.6513 -0.8560
H 2.2584 -1.5586 -1.5656
H -2.5086 -1.0782 2.4849
C 2.7371 0.4086 -0.9070
O -2.9332 1.8206 0.4759
C -1.4563 -0.2656 0.0440
H -3.5274 0.3183 2.9440
C -0.4520 0.3921 -0.5750
H -0.3809 1.4451 -0.7723
O 2.4665 1.1790 -0.0267
O -1.2015 -1.5799 0.1381
H 4.5043 0.9938 -1.0336
H 1.6616 -0.2684 -2.5880
C -2.6585 -0.0054 2.3768

**C[S@@](=O)c1cc(CCO)on1, C6H9NO3S**

Harmonic vibrations (cm^-1): 21, 33, 104, 111, 144, 171, 232, 280, 297, 332, 376, 388, 399, 452, 510, 650, 676, 695, 722, 831, 863, 922, 954, 955, 975, 994, 1006, 1066, 1097, 1113, 1129, 1202, 1218, 1289, 1332, 1362, 1392, 1398, 1435, 1453, 1468, 1470, 1486, 1520, 1632, 3018, 3048, 3060, 3111, 3117, 3161, 3164, 3291, 3823
Zero-point energy: 4.150 eV
Entropy at 298.15 K (vibrations below 60 cm^-1 counted as 60): 444.7 J/(mol K)
Rotational constants (GHz): 2.820, 0.450, 0.414

20
C[S@@](=O)c1cc(CCO)on1 C6H9NO3S
C 0.2416 -0.2996 2.3131
C 1.6769 -0.0333 2.7676
H -1.9432 0.0657 -4.4502
H 1.7090 -0.0342 3.8550
S -0.8689 1.2209 -2.7078
H 2.5404 -1.1058 1.3956
H -0.0323 -1.3166 2.5960
H -1.3006 1.5435 0.3943
O -1.9996 2.0616 -2.2626
N 0.5394 -0.6197 -1.2853
O 0.7795 -0.9485 0.0503
H -0.7383 -0.9681 -3.6180
H -2.3320 -0.6448 -2.8535
O 2.5790 -1.0358 2.3528
C -1.5441 -0.2481 -3.4890
H -0.4354 0.3895 2.8170
C 0.0698 -0.1185 0.8491
C -0.2985 0.3801 -1.2340
C -0.6365 0.7566 0.0892
H 1.9938 0.9548 2.4204

**C[S@@](=O)c1cc(CN)on1, C5H8N2O2S**

Harmonic vibrations (cm^-1): 21, 47, 109, 134, 165, 232, 244, 292, 324, 380, 387, 397, 506, 649, 678, 695, 742, 832, 875, 898, 945, 955, 975, 994, 1006, 1095, 1116, 1127, 1157, 1284, 1331, 1366, 1385, 1412, 1453, 1469, 1480, 1487, 1623, 1671, 3047, 3070, 3122, 3161, 3162, 3290, 3507, 3593
Zero-point energy: 3.713 eV
Entropy at 298.15 K (vibrations below 60 cm^-1 counted as 60): 425.2 J/(mol K)
Rotational constants (GHz): 3.178, 0.588, 0.534

18
C[S@@](=O)c1cc(CN)on1 C5H8N2O2S
H -2.9734 0.7798 -0.4011
N -2.2517 2.6728 -0.8900
H 3.2391 -2.9240 1.0338
C 0.9019 -0.4295 -0.1725
C -0.4704 -0.4222 -0.5234
H 2.9312 -1.2358 1.5509
O 1.2388 -2.8249 -1.1355
C -2.2157 1.4793 -0.0535
H -2.0019 2.4393 -1.8420
H 1.6101 -2.4530 1.6070
H -2.4812 1.7662 0.9634
H -1.5693 3.3449 -0.5653
S 2.0645 -1.7183 -0.6071
H -1.0136 -1.1862 -1.0476
O 0.1163 1.4189 0.5634
C 2.5059 -2.1232 1.0863
N 1.2734 0.6494 0.4634
C -0.9038 0.7665 -0.0301